# Enthalpies of isomers (computed, isolated molecules, 298.15 K)

## C5H5N3S (±0.4 kcal/mol)

isomer: relative enthalpy (kcal/mol)
- C#Cc1nc(SC)n[nH]1: 37.3
- CSc1cc(C#N)[nH]n1: 9.9
- N#CCc1cc(S)n[nH]1: 7.6
- CSc1c[nH]c(C#N)n1: 0.0

## C7H8BrNO3 (±0.2 kcal/mol)

- CC(=O)C[C@H]1C(=O)NC(=O)[C@H]1Br: 0.5
- CC(=O)C[C@H]1C(=O)NC(=O)[C@@H]1Br: 0.0

## C7H6N4OS (±0.6 kcal/mol)

- COc1nccc2c(S)nnnc12: 40.9
- NNC(=O)c1nc2ccncc2s1: 0.0

## C12H15N (±0.2 kcal/mol)

- c1cc([C@H]2C[C@H]2C2CCC2)ccn1: 1.2
- c1cc([C@H]2C[C@@H]2C2CCC2)ccn1: 0.0

## C5H9NO (±0.17 kcal/mol)

- CC/C=C\C(N)=O: 2.0
- CC/C=C/C(N)=O: 0.0

## C3H6S2 (±0.15 kcal/mol)

- S[C@H]1C[C@H]1S: 1.7
- S[C@H]1C[C@@H]1S: 0.0

## C15H22N2O2S2 (±0.3 kcal/mol)

- CN(C)[C@H]1CCC[C@@H]2CSN[C@]21S(=O)(=O)c1ccccc1: 5.9
- CN(C)[C@H]1CCC[C@H]2CSN[C@@]21S(=O)(=O)c1ccccc1: 5.2
- CN(C)[C@H]1CCC[C@@H]2CSN[C@@]21S(=O)(=O)c1ccccc1: 1.5
- CN(C)[C@H]1CCC[C@H]2CSN[C@]21S(=O)(=O)c1ccccc1: 0.0

## C15H20N8O (±0.3 kcal/mol)

- c1nc(/N=N/[C@H]2C[C@@H](O[C@H]3CNc4[nH]nnc43)C[C@H]3CC[C@@H]32)c[nH]1: 9.1
- c1nc(/N=N/[C@H]2C[C@H](O[C@@H]3CNc4[nH]nnc43)C[C@H]3CC[C@@H]32)c[nH]1: 6.7
- c1nc(/N=N/[C@H]2C[C@H](O[C@@H]3CNc4[nH]nnc43)C[C@@H]3CC[C@H]32)c[nH]1: 5.8
- c1nc(/N=N/[C@H]2C[C@H](O[C@H]3CNc4[nH]nnc43)C[C@@H]3CC[C@@H]32)c[nH]1: 0.0